A distorted molecule, computed positions (nm) and forces (kJ/mol/nm, ±9). Atoms in the order of the SMILES, hydrogens last

C=C(C)COC(=O)OCC(F)(F)F

Energy above the relaxed shape: 264.5 kJ/mol

C1: at (0.0012, -0.1772, -0.3466); force (-2078, 3871, 3484)
C2: at (-0.0080, -0.0552, -0.2647); force (4655, -4645, -3086)
C3: at (0.0929, 0.0528, -0.2809); force (-4420, 1619, -3184)
C4: at (-0.0659, -0.0546, -0.1369); force (-7502, -1447, 1342)
O5: at (0.0065, -0.0513, -0.0255); force (6248, 388, 1574)
C6: at (-0.0421, -0.0363, 0.0914); force (-4724, 555, 1236)
O7: at (-0.1617, -0.0266, 0.1168); force (708, -172, -692)
O8: at (0.0460, -0.0314, 0.1870); force (2515, -878, -1531)
C9: at (0.0082, -0.0141, 0.3166); force (428, 2906, 869)
C10: at (0.0316, 0.1386, 0.3539); force (-438, -749, -553)
F11: at (-0.0488, 0.2182, 0.2746); force (1320, -823, 963)
F12: at (0.1552, 0.1924, 0.3596); force (-887, -627, -700)
F13: at (-0.0143, 0.1387, 0.4768); force (-520, 977, 1293)
H14: at (-0.0735, -0.2535, -0.3187); force (715, 142, -519)
H15: at (0.0542, -0.1740, -0.4386); force (238, -207, -495)
H16: at (0.0256, 0.1446, -0.2742); force (682, -437, -593)
H17: at (0.1590, 0.0808, -0.2118); force (2718, -183, 3011)
H18: at (0.1351, 0.0511, -0.3790); force (432, 86, -485)
H19: at (-0.1375, 0.0291, -0.1272); force (25, 2, -377)
H20: at (-0.1308, -0.1440, -0.1123); force (53, 579, -1352)
H21: at (0.0746, -0.0756, 0.3773); force (-479, 55, 190)
H22: at (-0.0993, -0.0139, 0.3384); force (315, -1012, -392)

Bond to hydrogen, length, relaxed length, force on H away from its neighbour:
C1–H14 0.1104 0.1081 -713
C1–H15 0.1062 0.1081 541
C3–H16 0.1140 0.1091 -789
C3–H17 0.0996 0.1089 3840
C3–H18 0.1068 0.1087 615
C4–H19 0.1106 0.1091 -48
C4–H20 0.1132 0.1088 -782
C9–H21 0.1090 0.1086 -217
C9–H22 0.1097 0.1088 -388